## Enthalpies of isomers, calculated (gas phase, 298.15 K, ±1.3 kJ/mol)

### C12H8BrN5O2

isomer: relative enthalpy (kJ/mol)
COc1nc(Br)ncc1/N=C\c1cccc2nnoc12: 18
COc1nc(Br)ncc1/N=C/c1cccc2nnoc12: 0

### C10H16N6O3S3

NC(=O)c1nnsc1S(=O)(=O)N[C@]12CCN[C@@H]1[C@H](S)CCN2: 15
NC(=O)c1nnsc1S(=O)(=O)N[C@]12CCN[C@H]1[C@@H](S)CCN2: 9
NC(=O)c1nnsc1S(=O)(=O)N[C@]12CCN[C@@H]1[C@@H](S)CCN2: 5
NC(=O)c1nnsc1S(=O)(=O)N[C@]12CCN[C@H]1[C@H](S)CCN2: 0